Bond dissociation enthalpies, calculated (isolated molecules, 298.15 K, some bonds left out, ±0.5 kcal/mol)

**FC1CCCC(Br)O1**

| bond | radicals formed | bond dissociation enthalpy (kcal/mol) |
| --- | --- | --- |
| C-F | [F] + BrC1CCC[CH]O1 | 116.4 |
| C-Br | FC1CCC[CH]O1 + [Br] | 68.9 |
| C-H | F[C]1CCCC(Br)O1 + [H] | 98.3 |
| C-H | FC1[CH]CCC(Br)O1 + [H] | 101.7 |
| C-H | FC1C[CH]CC(Br)O1 + [H] | 99.8 |
| C-H | FC1CCC[C](Br)O1 + [H] | 97.0 |

**FC1CCCC(C(F)(F)F)O1**

| bond | radicals formed | bond dissociation enthalpy (kcal/mol) |
| --- | --- | --- |
| C-F | [F] + FC(F)(F)C1CCC[CH]O1 | 118.5 |
| C-C | FC1CCC[CH]O1 + F[C](F)F | 96.8 |
| C-F | F[C](F)C1CCCC(F)O1 + [F] | 127.5 |
| C-H | F[C]1CCCC(C(F)(F)F)O1 + [H] | 99.9 |
| C-H | FC1[CH]CCC(C(F)(F)F)O1 + [H] | 101.2 |
| C-H | FC1C[CH]CC(C(F)(F)F)O1 + [H] | 99.9 |
| C-H | FC1CC[CH]C(C(F)(F)F)O1 + [H] | 101.2 |
| C-H | FC1CCC[C](C(F)(F)F)O1 + [H] | 97.5 |

**FC1CCCC(Cc2ccccc2)O1**

| bond | radicals formed | bond dissociation enthalpy (kcal/mol) |
| --- | --- | --- |
| C-F | [F] + [CH]1CCCC(Cc2ccccc2)O1 | 118.5 |
| C-C | FC1CCC[CH]O1 + [CH2]c1ccccc1 | 78.2 |
| C-C | [CH2]C1CCCC(F)O1 + [c]1ccccc1 | 104.4 |
| C-H | F[C]1CCCC(Cc2ccccc2)O1 + [H] | 98.8 |
| C-H | FC1C[CH]CC(Cc2ccccc2)O1 + [H] | 99.6 |
| C-H | FC1CC[CH]C(Cc2ccccc2)O1 + [H] | 100.7 |
| C-H | FC1CCC[C](Cc2ccccc2)O1 + [H] | 96.5 |
| C-H | FC1CCCC([CH]c2ccccc2)O1 + [H] | 89.9 |
| C-H | FC1CCCC(Cc2[c]cccc2)O1 + [H] | 112.6 |
| C-H | FC1CCCC(Cc2c[c]ccc2)O1 + [H] | 112.6 |
| C-H | FC1CCCC(Cc2cc[c]cc2)O1 + [H] | 112.9 |

**FC1CCCC(F)O1**

| bond | radicals formed | bond dissociation enthalpy (kcal/mol) |
| --- | --- | --- |
| C-F | [F] + FC1CCC[CH]O1 | 117.2 |
| C-H | F[C]1CCCC(F)O1 + [H] | 98.7 |
| C-H | FC1[CH]CCC(F)O1 + [H] | 100.6 |
| C-H | FC1C[CH]CC(F)O1 + [H] | 99.2 |